**Computed conformers of C=C[C@H](OC(=O)C[S@@](C)=O)Oc1ccccc1 (isolated molecules, atoms numbered as in the SMILES, hydrogens last, from a machine-learned potential, ±0.1 kcal/mol)**

conformer: shape, energy above the lowest (kcal/mol)
1: C1-C2-C3-O4 122°; C2-C3-O4-C5 78°; C3-O4-C5-O6 -5°; O4-C5-C7-S8 -105°; C5-C7-S8-C9 -72°, 0.00
2: C1-C2-C3-O4 -13°; C2-C3-O4-C5 116°; C3-O4-C5-O6 -5°; O4-C5-C7-S8 -93°; C5-C7-S8-C9 80°, 0.97
3: C1-C2-C3-O4 -107°; C2-C3-O4-C5 90°; C3-O4-C5-O6 -4°; O4-C5-C7-S8 -61°; C5-C7-S8-C9 -169°, 1.13
4: C1-C2-C3-O4 -111°; C2-C3-O4-C5 98°; C3-O4-C5-O6 2°; O4-C5-C7-S8 89°; C5-C7-S8-C9 72°, 1.26
5: C1-C2-C3-O4 -104°; C2-C3-O4-C5 105°; C3-O4-C5-O6 2°; O4-C5-C7-S8 81°; C5-C7-S8-C9 -74°, 2.48